**Computed geometry of COCN1C[C@H](N(C)C)C[C@@H]1S(=O)(=O)c1cccnc1, C13H21N3O3S (gas phase, Å, at the energy minimum)**

41
COCN1C[C@H](N(C)C)C[C@@H]1S(=O)(=O)c1cccnc1 C13H21N3O3S
H 0.310 2.125 0.811
H -0.956 1.429 2.716
H 2.035 1.031 4.663
C -3.088 -0.709 -0.317
H -4.411 -0.133 -3.219
H 2.716 -0.551 -2.352
N 1.767 1.166 -1.610
C 2.932 0.499 -2.168
H 0.567 0.071 4.948
C 2.042 2.588 -1.477
H 0.420 -1.018 -1.323
C -3.755 -0.595 -2.493
N -3.885 -0.162 -1.235
H 3.808 0.564 -1.504
C -2.019 -2.136 -1.934
H 1.156 3.114 -1.129
C 0.992 0.911 4.390
C -2.855 -1.577 -2.891
C -2.141 -1.683 -0.628
C 1.405 0.594 -0.326
H -1.302 -2.908 -2.173
H 0.444 1.820 4.657
H 2.866 2.789 -0.774
C 0.183 -1.097 0.834
C 0.131 1.204 0.259
H -0.570 1.406 -0.556
O 0.944 0.675 3.000
H 2.220 0.710 0.409
H -3.203 -0.373 0.704
H 1.861 -1.569 -0.457
N -0.414 0.185 1.164
H 0.780 -1.500 1.658
O -0.478 -3.530 0.120
H 2.315 2.993 -2.450
H -2.812 -1.891 -3.923
H 3.189 0.963 -3.119
C 1.021 -0.883 -0.421
H -0.872 -0.308 3.108
S -1.099 -2.341 0.632
C -0.395 0.503 2.552
O -1.850 -2.377 1.855

Rotational constants (GHz): 0.365, 0.265, 0.203